**Bond strengths, calculated (isolated molecules, 298.15 K, ±2 kJ/mol)**

**CC(C)(C)C1CCC(=O)C(C=O)C1**

bond: radicals formed | bond dissociation enthalpy (kJ/mol)
- C-H: [CH2]C(C)(C)C1CCC(=O)C(C=O)C1 + hydrogen atom, [H] | 425
- C-H: CC(C)(C)C1[CH]C(C=O)C(=O)CC1 + hydrogen atom, [H] | 410
- C-H: CC(C)(C)C1[CH]CC(=O)C(C=O)C1 + hydrogen atom, [H] | 409
- C-H: CC(C)(C)[C]1CCC(=O)C(C=O)C1 + hydrogen atom, [H] | 406
- C-H: CC(C)(C)C1CCC(=O)C([C]=O)C1 + hydrogen atom, [H] | 378
- C-H: CC(C)(C)C1C[CH]C(=O)C(C=O)C1 + hydrogen atom, [H] | 374
- C-C: methyl radical, [CH3] + C[C](C)C1CCC(=O)C(C=O)C1 | 359
- C-H: CC(C)(C)C1CCC(=O)[C](C=O)C1 + hydrogen atom, [H] | 353
- C-C: tert-butyl radical, C[C](C)C + O=CC1C[CH]CCC1=O | 350
- C-C: CC(C)(C)C1C[CH]C(=O)CC1 + formyl radical, [CH]=O | 306

**CC(C)(C)C1CCC(=O)C(CN)C1**

- C-H: [CH2]C(C)(C)C1CCC(=O)C(CN)C1 + hydrogen atom, [H] | 426
- N-H: CC(C)(C)C1CCC(=O)C(C[NH])C1 + hydrogen atom, [H] | 419
- C-H: CC(C)(C)C1[CH]CC(=O)C(CN)C1 + hydrogen atom, [H] | 410
- C-H: CC(C)(C)C1[CH]C(CN)C(=O)CC1 + hydrogen atom, [H] | 410
- C-H: CC(C)(C)[C]1CCC(=O)C(CN)C1 + hydrogen atom, [H] | 409
- C-H: CC(C)(C)C1CCC(=O)C([CH]N)C1 + hydrogen atom, [H] | 388
- C-H: CC(C)(C)C1C[CH]C(=O)C(CN)C1 + hydrogen atom, [H] | 382
- C-H: CC(C)(C)C1CCC(=O)[C](CN)C1 + hydrogen atom, [H] | 374
- C-N: [CH2]C1CC(C(C)(C)C)CCC1=O + amino radical, [NH2] | 368
- C-C: methyl radical, [CH3] + C[C](C)C1CCC(=O)C(CN)C1 | 358
- C-C: tert-butyl radical, C[C](C)C + NCC1C[CH]CCC1=O | 349
- C-C: CC(C)(C)C1C[CH]C(=O)CC1 + [CH2]N | 313